Computed bonds broken and formed (gas phase, 298.15 K, bond dissociation enthalpies in kcal/mol, ±0.5 kcal/mol)

CCNC(=O)CP(C)(C)=O + water, O → CP(C)(=O)CO + CCNC=O
Broken: C-C in CCNC(=O)CP(C)(C)=O 92.3, O-H in water, O 118.6
Formed: C-O in CP(C)(=O)CO 92.2, C-H in CCNC=O 94.1
ΔH = 210.9 - 186.3 = 24.6 kcal/mol

CN(C)CC(=O)NCC(C)(C)C + ammonia, N → CC(C)(C)N + CNC(=O)CN(C)C
Broken: C-C in CN(C)CC(=O)NCC(C)(C)C 81.3, N-H in ammonia, N 107.2
Formed: C-N in CC(C)(C)N 85.8, C-H in CNC(=O)CN(C)C 93.1
ΔH = 188.5 - 178.9 = 9.6 kcal/mol